Bond dissociation enthalpies of Nc1cnc(Br)cn1 (calculated, gas phase, 298.15 K, ±0.5 kcal/mol):

| bond | radicals formed | bond dissociation enthalpy (kcal/mol) |
| --- | --- | --- |
| C-H | Nc1cnc(Br)[c]n1 + hydrogen atom, [H] | 108.9 |
| C-H | Nc1[c]nc(Br)cn1 + hydrogen atom, [H] | 106.8 |
| C-N | amino radical, [NH2] + Brc1cn[c]cn1 | 106.1 |
| N-H | [NH]c1cnc(Br)cn1 + hydrogen atom, [H] | 94.6 |
| C-Br | Nc1cn[c]cn1 + bromine atom, [Br] | 78.4 |